Calculated positions (pm) and forces (nN, ±0.014), a distorted molecule. Atoms in the order of the SMILES, hydrogens last

C=C(C)[C@@H]1NC(=O)[C@H]1[SiH3]

Energy above the relaxed shape: 94 zJ

atom x y z Fx Fy Fz
C1 -145.6 -207.5 1.0 0.340 -0.222 -0.002
C2 -121.7 -78.9 -24.8 -2.355 -0.073 0.417
C3 -240.0 21.6 -21.9 13.869 6.557 -3.635
C4 15.7 -27.3 -54.5 -0.406 0.457 -0.014
N5 124.7 -124.3 -57.2 -0.171 -0.031 -0.007
C6 197.4 -65.6 42.9 0.096 0.021 0.063
O7 305.3 -89.7 90.3 -0.069 0.005 -0.039
C8 90.0 42.0 64.8 -0.017 0.019 0.040
Si9 148.3 217.8 37.6 0.020 -0.009 0.015
H10 -245.5 -241.7 23.9 0.017 -0.026 -0.005
H11 -65.8 -280.3 1.1 -0.001 -0.086 0.004
H12 -325.5 -15.4 -0.4 -8.888 -3.963 2.266
H13 -205.1 105.0 47.5 -1.434 -1.538 -0.758
H14 -234.9 74.6 -122.7 -1.006 -1.123 1.705
H15 13.1 35.5 -144.2 0.019 0.011 -0.012
H16 152.1 -191.6 -126.8 -0.012 -0.008 0.002
H17 38.1 29.9 160.0 0.010 0.003 -0.025
H18 218.2 223.4 -92.3 0.004 0.008 -0.007
H19 238.4 260.3 146.0 -0.009 0.000 -0.006
H20 31.0 307.5 32.8 -0.006 0.001 -0.002